## Calculated effects of one substituent (isolated molecules, 298.15 K, ±0.03 eV)

### Addition of hydrogen cyanide to the carbonyl group with C#N

substituent: molecule, product, reaction enthalpy (eV)
dimethylamino: CC(=O)CCC(=O)N(C)C, CN(C)C(=O)CCC(C)(O)C#N, -0.382
amino: CC(=O)CCC(N)=O, CC(O)(C#N)CCC(N)=O, -0.542
methoxy: COC(=O)CCC(C)=O, COC(=O)CCC(C)(O)C#N, -0.384
fluoro: CC(=O)CCC(=O)F, CC(O)(C#N)CCC(=O)F, -0.408
hydroxy: CC(=O)CCC(=O)O, CC(O)(C#N)CCC(=O)O, -0.482
chloro: CC(=O)CCC(=O)Cl, CC(O)(C#N)CCC(=O)Cl, -0.378

### Bond dissociation enthalpy

substituent: molecule, product, bond dissociation enthalpy (eV)
isopropyl: COC(=O)C(NC(=O)c1ccccc1)C(C)C, COC(=O)C([N]C(=O)c1ccccc1)C(C)C + [H], 4.683
chloro: COC(=O)C(Cl)NC(=O)c1ccccc1, COC(=O)C(Cl)[N]C(=O)c1ccccc1 + [H], 4.846
acetamido: COC(=O)C(NC(C)=O)NC(=O)c1ccccc1, COC(=O)C([N]C(=O)c1ccccc1)NC(C)=O + [H], 4.762
amino: COC(=O)C(N)NC(=O)c1ccccc1, COC(=O)C(N)[N]C(=O)c1ccccc1 + [H], 4.664
vinyl: C=CC(NC(=O)c1ccccc1)C(=O)OC, C=CC([N]C(=O)c1ccccc1)C(=O)OC + [H], 4.696
methyl: COC(=O)C(C)NC(=O)c1ccccc1, COC(=O)C(C)[N]C(=O)c1ccccc1 + [H], 4.698
cyano: COC(=O)C(C#N)NC(=O)c1ccccc1, COC(=O)C(C#N)[N]C(=O)c1ccccc1 + [H], 4.708
carboxy: COC(=O)C(NC(=O)c1ccccc1)C(=O)O, COC(=O)C([N]C(=O)c1ccccc1)C(=O)O + [H], 4.851